Calculated conformers of N[C@@H]1CC[C@@H](C(F)(F)F)[C@H](N)CN1 (isolated molecules, atoms numbered as in the SMILES, hydrogens last, ±0.4 kJ/mol)

| conformer | shape | energy above the lowest (kJ/mol) |
| --- | --- | --- |
| 1 | H14-N1-C2-C3 -65°; C4-C5-C6-F7 -62°; C5-C10-N11-H23 52° | 0.00 |
| 2 | H14-N1-C2-C3 -63°; C4-C5-C6-F7 -171°; C5-C10-N11-H23 -102°; hydrogen bond N11-H···N13 2.23 Å | 7.26 |
| 3 | H14-N1-C2-C3 64°; C4-C5-C6-F7 -177°; C5-C10-N11-H23 -180° | 8.31 |
| 4 | H14-N1-C2-C3 -164°; C4-C5-C6-F7 -58°; C5-C10-N11-H23 56° | 12.21 |
| 5 | H14-N1-C2-C3 49°; C4-C5-C6-F7 -52°; C5-C10-N11-H23 63° | 19.08 |